## Conformers (calculated, isolated molecules, atoms numbered as in the SMILES, hydrogens last, machine-learned potential, ±0.004 eV)

### C[S@](=O)[C@@H](CO)Cc1ccco1

{"conformer": "1", "shape": "C1-S2-C4-C5 143°; S2-C4-C5-O6 -73°; C4-C5-O6-H19 62°; S2-C4-C7-C8 61°; C4-C7-C8-C9 -110°; hydrogen bond O6-H···O3 1.90 Å", "energy_above_the_lowest_ev": 0.000}
{"conformer": "2", "shape": "C1-S2-C4-C5 77°; S2-C4-C5-O6 71°; C4-C5-O6-H19 -62°; S2-C4-C7-C8 68°; C4-C7-C8-C9 -119°; hydrogen bond O6-H···O3 1.94 Å", "energy_above_the_lowest_ev": 0.047}
{"conformer": "3", "shape": "C1-S2-C4-C5 146°; S2-C4-C5-O6 -74°; C4-C5-O6-H19 61°; S2-C4-C7-C8 62°; C4-C7-C8-C9 87°; hydrogen bond O6-H···O3 1.90 Å", "energy_above_the_lowest_ev": 0.050}
{"conformer": "4", "shape": "C1-S2-C4-C5 152°; S2-C4-C5-O6 -75°; C4-C5-O6-H19 59°; S2-C4-C7-C8 166°; C4-C7-C8-C9 110°; hydrogen bond O6-H···O3 1.94 Å", "energy_above_the_lowest_ev": 0.060}
{"conformer": "5", "shape": "C1-S2-C4-C5 151°; S2-C4-C5-O6 -76°; C4-C5-O6-H19 60°; S2-C4-C7-C8 164°; C4-C7-C8-C9 -6°; hydrogen bond O6-H···O3 1.95 Å", "energy_above_the_lowest_ev": 0.085}

### C[S@](=O)C[C@H](CO)C(F)(F)F

{"conformer": "1", "shape": "C1-S2-C4-C5 -177°; S2-C4-C5-C6 -67°; C4-C5-C6-O7 80°; C5-C6-O7-H20 -77°; C4-C5-C8-F9 -55°; hydrogen bond O7-H···O3 1.85 Å", "energy_above_the_lowest_ev": 0.000}
{"conformer": "2", "shape": "C1-S2-C4-C5 129°; S2-C4-C5-C6 -91°; C4-C5-C6-O7 42°; C5-C6-O7-H20 48°; C4-C5-C8-F9 57°; hydrogen bond O7-H···O3 1.85 Å", "energy_above_the_lowest_ev": 0.026}
{"conformer": "3", "shape": "C1-S2-C4-C5 169°; S2-C4-C5-C6 -89°; C4-C5-C6-O7 -54°; C5-C6-O7-H20 -70°; C4-C5-C8-F9 -60°", "energy_above_the_lowest_ev": 0.136}
{"conformer": "4", "shape": "C1-S2-C4-C5 178°; S2-C4-C5-C6 -83°; C4-C5-C6-O7 163°; C5-C6-O7-H20 67°; C4-C5-C8-F9 176°", "energy_above_the_lowest_ev": 0.168}
{"conformer": "5", "shape": "C1-S2-C4-C5 76°; S2-C4-C5-C6 -126°; C4-C5-C6-O7 59°; C5-C6-O7-H20 179°; C4-C5-C8-F9 -55°", "energy_above_the_lowest_ev": 0.204}

### C[S@](=O)C[C@@H](CO)C1CCC1

{"conformer": "1", "shape": "C1-S2-C4-C5 49°; S2-C4-C5-C6 61°; C4-C5-C6-O7 -75°; C5-C6-O7-H20 75°; C4-C5-C8-C9 168°; hydrogen bond O7-H···O3 1.78 Å", "energy_above_the_lowest_ev": 0.000}
{"conformer": "2", "shape": "C1-S2-C4-C5 -174°; S2-C4-C5-C6 -53°; C4-C5-C6-O7 -47°; C5-C6-O7-H20 83°; C4-C5-C8-C9 169°; hydrogen bond O7-H···O3 1.95 Å", "energy_above_the_lowest_ev": 0.024}
{"conformer": "3", "shape": "C1-S2-C4-C5 -178°; S2-C4-C5-C6 -67°; C4-C5-C6-O7 78°; C5-C6-O7-H20 -73°; C4-C5-C8-C9 166°; hydrogen bond O7-H···O3 1.85 Å", "energy_above_the_lowest_ev": 0.035}
{"conformer": "4", "shape": "C1-S2-C4-C5 49°; S2-C4-C5-C6 59°; C4-C5-C6-O7 -75°; C5-C6-O7-H20 77°; C4-C5-C8-C9 -178°; hydrogen bond O7-H···O3 1.77 Å", "energy_above_the_lowest_ev": 0.130}
{"conformer": "5", "shape": "C1-S2-C4-C5 180°; S2-C4-C5-C6 -66°; C4-C5-C6-O7 78°; C5-C6-O7-H20 -73°; C4-C5-C8-C9 -66°; hydrogen bond O7-H···O3 1.84 Å", "energy_above_the_lowest_ev": 0.148}

### C[S@](=O)C[C@@H](CO)CCO

{"conformer": "1", "shape": "C1-S2-C4-C5 174°; S2-C4-C5-C6 119°; C4-C5-C6-O7 -54°; C5-C6-O7-H19 -67°; C4-C5-C8-C9 72°; hydrogen bond O10-H···O3 1.81 Å", "energy_above_the_lowest_ev": 0.000}
{"conformer": "2", "shape": "C1-S2-C4-C5 -168°; S2-C4-C5-C6 -45°; C4-C5-C6-O7 -53°; C5-C6-O7-H19 82°; C4-C5-C8-C9 -51°; hydrogen bond O7-H···O3 1.90 Å", "energy_above_the_lowest_ev": 0.050}
{"conformer": "3", "shape": "C1-S2-C4-C5 -174°; S2-C4-C5-C6 -179°; C4-C5-C6-O7 -179°; C5-C6-O7-H19 66°; C4-C5-C8-C9 -66°; hydrogen bond O10-H···O3 1.90 Å", "energy_above_the_lowest_ev": 0.067}
{"conformer": "4", "shape": "C1-S2-C4-C5 176°; S2-C4-C5-C6 164°; C4-C5-C6-O7 -59°; C5-C6-O7-H19 -178°; C4-C5-C8-C9 121°; hydrogen bond O10-H···O3 1.93 Å", "energy_above_the_lowest_ev": 0.070}
{"conformer": "5", "shape": "C1-S2-C4-C5 -175°; S2-C4-C5-C6 -56°; C4-C5-C6-O7 -44°; C5-C6-O7-H19 83°; C4-C5-C8-C9 175°; hydrogen bond O7-H···O3 1.92 Å", "energy_above_the_lowest_ev": 0.074}

### C[S@](=O)C[C@H](CO)Oc1ccccc1

{"conformer": "1", "shape": "C1-S2-C4-C5 -180°; S2-C4-C5-C6 -68°; C4-C5-C6-O7 86°; C5-C6-O7-H23 -78°; C4-C5-O8-C9 -160°; hydrogen bond O7-H···O3 1.87 Å", "energy_above_the_lowest_ev": 0.000}
{"conformer": "2", "shape": "C1-S2-C4-C5 96°; S2-C4-C5-C6 -73°; C4-C5-C6-O7 -52°; C5-C6-O7-H23 -64°; C4-C5-O8-C9 -77°", "energy_above_the_lowest_ev": 0.102}
{"conformer": "3", "shape": "C1-S2-C4-C5 175°; S2-C4-C5-C6 -71°; C4-C5-C6-O7 -20°; C5-C6-O7-H23 75°; C4-C5-O8-C9 60°; hydrogen bond O7-H···O3 1.87 Å", "energy_above_the_lowest_ev": 0.108}
{"conformer": "4", "shape": "C1-S2-C4-C5 165°; S2-C4-C5-C6 -173°; C4-C5-C6-O7 62°; C5-C6-O7-H23 72°; C4-C5-O8-C9 -144°", "energy_above_the_lowest_ev": 0.113}

### C[S@](=O)C[C@H](CO)[N+](=O)[O-]

{"conformer": "1", "shape": "C1-S2-C4-C5 61°; S2-C4-C5-C6 42°; C4-C5-C6-O7 -69°; C5-C6-O7-H19 82°; C4-C5-N8-O9 179°; hydrogen bond O7-H···O3 1.77 Å", "energy_above_the_lowest_ev": 0.000}
{"conformer": "2", "shape": "C1-S2-C4-C5 -177°; S2-C4-C5-C6 -68°; C4-C5-C6-O7 80°; C5-C6-O7-H19 -76°; C4-C5-N8-O9 30°; hydrogen bond O7-H···O3 1.83 Å", "energy_above_the_lowest_ev": 0.008}
{"conformer": "3", "shape": "C1-S2-C4-C5 54°; S2-C4-C5-C6 46°; C4-C5-C6-O7 47°; C5-C6-O7-H19 -86°; C4-C5-N8-O9 145°; hydrogen bond O7-H···O3 1.88 Å", "energy_above_the_lowest_ev": 0.013}
{"conformer": "4", "shape": "C1-S2-C4-C5 166°; S2-C4-C5-C6 -90°; C4-C5-C6-O7 -56°; C5-C6-O7-H19 -75°; C4-C5-N8-O9 -55°; hydrogen bond O7-H···O10 2.22 Å", "energy_above_the_lowest_ev": 0.062}
{"conformer": "5", "shape": "C1-S2-C4-C5 175°; S2-C4-C5-C6 -168°; C4-C5-C6-O7 -46°; C5-C6-O7-H19 -58°; C4-C5-N8-O9 -119°; hydrogen bond O7-H···O10 2.16 Å", "energy_above_the_lowest_ev": 0.069}